A distorted molecule: computed positions (Å) and forces (eV/Å, ±0.009); atoms in the order of the SMILES, hydrogens last

**C#CCCC(=O)/N=C/C(F)(F)F**

Energy above the relaxed shape: 0.301 eV

atom,x (Å),y (Å),z (Å),Fx (eV/Å),Fy (eV/Å),Fz (eV/Å)
C1,-0.225,1.103,-2.425,-0.007,-0.032,0.008
C2,-0.319,-0.004,-1.957,0.095,0.006,0.034
C3,-0.382,-1.331,-1.349,-1.005,0.191,0.304
C4,0.856,-1.696,-0.591,3.853,-0.178,-3.439
C5,1.354,-0.708,0.389,-0.516,0.402,0.953
O6,2.487,-0.347,0.577,-0.074,-0.181,-0.258
N7,0.286,-0.291,1.231,0.071,0.296,0.266
C8,0.025,0.943,1.259,-0.038,0.061,0.025
C9,-1.073,1.466,2.153,-0.012,0.020,-0.040
F10,-0.578,2.393,2.978,0.007,-0.002,0.006
F11,-2.015,2.055,1.407,-0.014,0.004,0.008
F12,-1.646,0.523,2.878,0.001,-0.006,0.006
H13,-0.159,2.071,-2.856,-0.001,-0.001,-0.002
H14,-0.608,-2.073,-2.114,0.115,-0.036,0.073
H15,-1.196,-1.357,-0.625,-0.349,0.104,-0.178
H16,0.825,-2.670,-0.168,-0.370,-0.742,0.632
H17,1.750,-1.773,-1.380,-1.748,0.109,1.578
H18,0.539,1.698,0.665,-0.007,-0.015,0.023